Geometry of CC/C=C\c1cccc(B(O)O)c1, C10H13BO2 (computed, gas phase, Å, at the energy minimum)

26
C10H13BO2
H -1.34 -3.89 -0.86
C 0.84 -1.55 1.38
H 2.48 0.30 2.36
O -2.27 1.57 -1.39
H -2.90 2.03 -1.95
C 0.76 2.65 0.64
C 0.79 -0.11 1.11
H -0.95 -0.15 -0.14
H -0.75 4.30 -0.85
H 0.77 3.72 0.48
C -1.15 -2.88 -1.22
H -1.35 -2.86 -2.29
H 1.13 -1.82 2.40
H 0.47 -1.46 -1.30
B -1.33 2.43 -0.89
C 0.29 -2.46 -0.93
C -0.22 1.85 0.04
C 0.62 -2.56 0.53
C 1.73 0.73 1.71
O -1.44 3.75 -1.23
H -1.86 -2.21 -0.73
C -0.18 0.47 0.29
H 0.97 -3.13 -1.48
H 2.46 2.74 1.94
C 1.72 2.10 1.47
H 0.71 -3.57 0.92

Rotational constants (GHz): 1.023, 0.560, 0.375